Electron affinities of radicals, computed (gas phase, 298.15 K, from a machine-learned potential, ±2 kJ/mol)

radical: anion | electron affinity (kJ/mol)
NCOC(=O)C1(N)C(Cl)NCCC1NC(=O)[CH]O: NCOC(=O)C1(N)C(Cl)NCCC1NC(=O)[CH-]O | 139
CC[C](CSC)C(=O)O: CC[C-](CSC)C(=O)O | 172
[NH]C1(C(=O)OCN)C(Cl)NCCC1NC(=O)CO: [NH-]C1(C(=O)OCN)C(Cl)NCCC1NC(=O)CO | 226
FC(F)C1([N]OC(F)(F)F)CCOC1N=Cc1cnsn1: FC(F)C1([N-]OC(F)(F)F)CCOC1N=Cc1cnsn1 | 226
C=C(C)C1[N]C1[N+](=O)[O-]: C=C(C)C1[N-]C1[N+](=O)[O-] | 235
O=CC(=O)[CH]c1ccccc1: O=CC(=O)[CH-]c1ccccc1 | 248
NCOC(=O)C1(N)C(Cl)NCCC1NC(=O)C[O]: NCOC(=O)C1(N)C(Cl)NCCC1NC(=O)C[O-] | 315
CCc1cccc(C([O])=O)c1: CCc1cccc(C(=O)[O-])c1 | 345
CCC(CSC)C([O])=O: CCC(CSC)C(=O)[O-] | 353
NCOC(=O)C1(N)C([N]C(=O)CO)CCNC1Cl: NCOC(=O)C1(N)C([N-]C(=O)CO)CCNC1Cl | 357